# Calculated reaction energies (isolated molecules, 298.15 K, from a machine-learned potential, ±3 kJ/mol)

| reaction | type | ΔH (kJ/mol) | ΔG (kJ/mol) |
| --- | --- | --- | --- |
| COP(=O)(OC)C(C)CC(N)=O + O (water) -> COP(=O)(OC)C(C)CC(=O)O + N (ammonia) | hydrolysis of the C(=O)-N bond | 7.8 | 9.3 |
| COP(=O)(OC)C(C)CO + ClCl (chlorine) -> COP(=O)(OC)C(C)(Cl)CO + Cl (hydrogen chloride) | chlorination of a saturated carbon | -117.4 | -111.8 |